# Conformers, calculated (isolated molecules, atoms numbered as in the SMILES, hydrogens last, ±0.1 kcal/mol)

## C#CCC(O)(O)OC(F)(F)F

| conformer | shape | relative energy (kcal/mol) |
| --- | --- | --- |
| 1 | C2-C3-C4-O5 -51°; C3-C4-O5-H15 52°; C3-C4-O6-H16 170°; C3-C4-O7-C8 -164°; C4-O7-C8-F9 79° | 0.00 |
| 2 | C2-C3-C4-O5 175°; C3-C4-O5-H15 -157°; C3-C4-O6-H16 -56°; C3-C4-O7-C8 -155°; C4-O7-C8-F9 82° | 1.20 |
| 3 | C2-C3-C4-O5 54°; C3-C4-O5-H15 -55°; C3-C4-O6-H16 173°; C3-C4-O7-C8 -166°; C4-O7-C8-F9 -40° | 1.52 |
| 4 | C2-C3-C4-O5 172°; C3-C4-O5-H15 -171°; C3-C4-O6-H16 -58°; C3-C4-O7-C8 -49°; C4-O7-C8-F9 -44° | 1.75 |
| 5 | C2-C3-C4-O5 52°; C3-C4-O5-H15 -43°; C3-C4-O6-H16 174°; C3-C4-O7-C8 -88°; C4-O7-C8-F9 45° | 2.12 |

## C#CCC(O)(O)[SiH3]

| conformer | shape | relative energy (kcal/mol) |
| --- | --- | --- |
| 1 | C2-C3-C4-O5 50°; C3-C4-O5-H11 -48°; C3-C4-O6-H12 170° | 0.00 |
| 2 | C2-C3-C4-O5 62°; C3-C4-O5-H11 -49°; C3-C4-O6-H12 49° | 0.36 |
| 3 | C2-C3-C4-O5 -176°; C3-C4-O5-H11 -179°; C3-C4-O6-H12 53° | 1.02 |
| 4 | C2-C3-C4-O5 -71°; C3-C4-O5-H11 166°; C3-C4-O6-H12 -179° | 3.70 |
| 5 | C2-C3-C4-O5 60°; C3-C4-O5-H11 176°; C3-C4-O6-H12 -175° | 5.89 |

## C#CCC(O)(O)c1ccc(Cl)cc1

| conformer | shape | relative energy (kcal/mol) |
| --- | --- | --- |
| 1 | C2-C3-C4-O5 51°; C3-C4-O5-H17 -50°; C3-C4-O6-H18 177°; C3-C4-C7-C8 -100° | 0.00 |
| 2 | C2-C3-C4-O5 62°; C3-C4-O5-H17 -49°; C3-C4-O6-H18 49°; C3-C4-C7-C8 -89° | 1.22 |
| 3 | C2-C3-C4-O5 -59°; C3-C4-O5-H17 -53°; C3-C4-O6-H18 -179°; C3-C4-C7-C8 -99° | 1.35 |
| 4 | C2-C3-C4-O5 -179°; C3-C4-O5-H17 -62°; C3-C4-O6-H18 -177°; C3-C4-C7-C8 -93° | 1.82 |